## Conformers (calculated, gas phase, atoms numbered as in the SMILES, hydrogens last, from a machine-learned potential, ±0.004 eV)

### CC(C)N(N)[C@H]1C[C@H](Cl)N[C@H]1C(F)(F)F

conformer,shape,ΔE (eV)
1,C1-C2-N4-N5 -61°; C2-N4-N5-H23 -86°; C2-N4-C6-C7 46°; N10-C11-C12-F13 64°,0.000
2,C1-C2-N4-N5 62°; C2-N4-N5-H23 37°; C2-N4-C6-C7 169°; N10-C11-C12-F13 -63°,0.084
3,C1-C2-N4-N5 74°; C2-N4-N5-H23 148°; C2-N4-C6-C7 99°; N10-C11-C12-F13 -176°,0.127
4,C1-C2-N4-N5 -65°; C2-N4-N5-H23 159°; C2-N4-C6-C7 74°; N10-C11-C12-F13 54°,0.146
5,C1-C2-N4-N5 175°; C2-N4-N5-H23 89°; C2-N4-C6-C7 77°; N10-C11-C12-F13 51°,0.207

### CC(C)N(N)[C@H]1C[C@@H](Cl)N[C@H]1C(F)(F)F

conformer,shape,ΔE (eV)
1,C1-C2-N4-N5 53°; C2-N4-N5-H23 153°; C2-N4-C6-C7 174°; N10-C11-C12-F13 71°,0.000
2,C1-C2-N4-N5 65°; C2-N4-N5-H23 -149°; C2-N4-C6-C7 45°; N10-C11-C12-F13 -172°,0.015
3,C1-C2-N4-N5 -74°; C2-N4-N5-H23 -85°; C2-N4-C6-C7 56°; N10-C11-C12-F13 -166°,0.063
4,C1-C2-N4-N5 65°; C2-N4-N5-H23 84°; C2-N4-C6-C7 95°; N10-C11-C12-F13 -174°,0.073
5,C1-C2-N4-N5 -160°; C2-N4-N5-H23 -35°; C2-N4-C6-C7 94°; N10-C11-C12-F13 62°,0.084

### CC(C)N(N)[C@H]1C[C@H](S(N)(=O)=O)[C@@H](Nc2nccs2)C[C@H]1F

conformer,shape,ΔE (eV)
1,C1-C2-N4-N5 -66°; C2-N4-N5-H30 76°; C2-N4-C6-C7 67°; C7-C8-S9-N10 165°; C8-S9-N10-H36 70°; N4 on C6 equatorial; S9 on C8 axial; N14 on C13 axial; F22 on C21 axial,0.000
2,C1-C2-N4-N5 -62°; C2-N4-N5-H30 78°; C2-N4-C6-C7 -173°; C7-C8-S9-N10 -68°; C8-S9-N10-H36 -106°; N4 on C6 axial; S9 on C8 equatorial; N14 on C13 equatorial; F22 on C21 equatorial,0.148
3,C1-C2-N4-N5 62°; C2-N4-N5-H30 -37°; C2-N4-C6-C7 -172°; C7-C8-S9-N10 -78°; C8-S9-N10-H36 144°; hydrogen bond N10-H···N16 2.15 Å,0.176
4,C1-C2-N4-N5 62°; C2-N4-N5-H30 -91°; C2-N4-C6-C7 75°; C7-C8-S9-N10 -67°; C8-S9-N10-H36 146°; hydrogen bond N10-H···N16 2.02 Å,0.211
5,C1-C2-N4-N5 -79°; C2-N4-N5-H30 -96°; C2-N4-C6-C7 -71°; C7-C8-S9-N10 -71°; C8-S9-N10-H36 144°; N4 on C6 axial; S9 on C8 equatorial; N14 on C13 equatorial; F22 on C21 equatorial; hydrogen bond N10-H···N16 2.05 Å,0.237

### CC(C)N(N)[C@H]1C[C@H](S(N)(=O)=O)[C@@H](Nc2nccs2)C[C@@H]1F

conformer,shape,ΔE (eV)
1,C1-C2-N4-N5 171°; C2-N4-N5-H30 88°; C2-N4-C6-C7 68°; C7-C8-S9-N10 172°; C8-S9-N10-H36 -103°; N4 on C6 equatorial; S9 on C8 axial; N14 on C13 axial; F22 on C21 equatorial,0.000
2,C1-C2-N4-N5 59°; C2-N4-N5-H30 -39°; C2-N4-C6-C7 -173°; C7-C8-S9-N10 63°; C8-S9-N10-H36 -113°; hydrogen bond N14-H···O12 2.21 Å,0.054
3,C1-C2-N4-N5 57°; C2-N4-N5-H30 148°; C2-N4-C6-C7 -175°; C7-C8-S9-N10 -63°; C8-S9-N10-H36 -113°; hydrogen bond N14-H···O11 2.25 Å,0.072
4,C1-C2-N4-N5 175°; C2-N4-N5-H30 -92°; C2-N4-C6-C7 62°; C7-C8-S9-N10 171°; C8-S9-N10-H36 -94°; N4 on C6 equatorial; S9 on C8 axial; N14 on C13 axial; F22 on C21 equatorial,0.086
5,C1-C2-N4-N5 -66°; C2-N4-N5-H30 -33°; C2-N4-C6-C7 71°; C7-C8-S9-N10 171°; C8-S9-N10-H36 -121°,0.119

### CC(C)N(N)[C@H]1C[C@@H](S(N)(=O)=O)[C@H](Nc2nccs2)C[C@@H]1F

conformer,shape,ΔE (eV)
1,C1-C2-N4-N5 61°; C2-N4-N5-H30 80°; C2-N4-C6-C7 -167°; C7-C8-S9-N10 69°; C8-S9-N10-H36 85°; N4 on C6 equatorial; S9 on C8 equatorial; N14 on C13 equatorial; F22 on C21 equatorial; hydrogen bond N10-H···N16 2.06 Å,0.000
2,C1-C2-N4-N5 60°; C2-N4-N5-H30 -38°; C2-N4-C6-C7 -167°; C7-C8-S9-N10 69°; C8-S9-N10-H36 115°; N4 on C6 equatorial; S9 on C8 equatorial; N14 on C13 equatorial; F22 on C21 equatorial; hydrogen bond N14-H···O12 1.99 Å,0.011
3,C1-C2-N4-N5 -161°; C2-N4-N5-H30 78°; C2-N4-C6-C7 91°; C7-C8-S9-N10 73°; C8-S9-N10-H36 109°; N4 on C6 equatorial; S9 on C8 equatorial; N14 on C13 equatorial; F22 on C21 equatorial; hydrogen bond N14-H···O12 2.01 Å,0.031
4,C1-C2-N4-N5 -67°; C2-N4-N5-H30 -29°; C2-N4-C6-C7 68°; C7-C8-S9-N10 60°; C8-S9-N10-H36 -106°; N4 on C6 equatorial; S9 on C8 equatorial; N14 on C13 equatorial; F22 on C21 equatorial,0.047
5,C1-C2-N4-N5 73°; C2-N4-N5-H30 -40°; C2-N4-C6-C7 93°; C7-C8-S9-N10 -60°; C8-S9-N10-H36 -117°; N4 on C6 equatorial; S9 on C8 equatorial; N14 on C13 equatorial; F22 on C21 equatorial,0.096

### CC(C)N(N)[C@H]1CCCN(C[C@]2(C(N)=O)CC[C@H](B(O)O)O2)C1

conformer,shape,ΔE (eV)
1,C1-C2-N4-N5 62°; C2-N4-N5-H31 -94°; C2-N4-C6-C7 95°; C9-N10-C11-C12 -111°; N10-C11-C12-C13 179°; N4 on C6 equatorial; C11 on N10 equatorial; hydrogen bond O20-H···N10 1.83 Å,0.000
2,C1-C2-N4-N5 45°; C2-N4-N5-H31 -88°; C2-N4-C6-C7 -71°; C9-N10-C11-C12 -147°; N10-C11-C12-C13 166°; N4 on C6 equatorial; C11 on N10 equatorial; hydrogen bond O20-H···O22 2.18 Å,0.146
3,C1-C2-N4-N5 -61°; C2-N4-N5-H31 78°; C2-N4-C6-C7 -169°; C9-N10-C11-C12 -97°; N10-C11-C12-C13 65°; N4 on C6 equatorial; C11 on N10 equatorial; hydrogen bond O21-H···O22 2.12 Å,0.272
4,C1-C2-N4-N5 162°; C2-N4-N5-H31 41°; C2-N4-C6-C7 149°; C9-N10-C11-C12 -92°; N10-C11-C12-C13 -52°; N4 on C6 equatorial; C11 on N10 equatorial; hydrogen bond O20-H···O22 2.13 Å,0.304
5,C1-C2-N4-N5 173°; C2-N4-N5-H31 -33°; C2-N4-C6-C7 64°; C9-N10-C11-C12 110°; N10-C11-C12-C13 60°; N4 on C6 equatorial; C11 on N10 axial; hydrogen bond N14-H···N10 2.03 Å; hydrogen bond O21-H···O22 2.15 Å,0.342